Computed vibrations (gas phase, harmonic)

O[C@H]1C[C@@H]1c1cccs1, C7H8OS:

Frequencies (harmonic, cm-1): 17, 105, 154, 295, 313, 340, 351, 451, 510, 569, 606, 706, 713, 759, 835, 836, 867, 910, 918, 936, 965, 1056, 1071, 1094, 1099, 1115, 1149, 1194, 1229, 1269, 1300, 1354, 1388, 1436, 1486, 1506, 1586, 3141, 3158, 3166, 3212, 3226, 3253, 3255, 3834
Zero-point energy: 3.641 eV
Entropy at 298.15 K (vibrations below 60 cm^-1 counted as 60): 379.0 J/(mol K)
Rotational constants (GHz): 3.383, 0.858, 0.726

OC[C@H]1C[C@H]1Cc1ccccc1, C11H14O:

Frequencies (harmonic, cm-1): 25, 62, 88, 136, 200, 215, 302, 328, 358, 375, 412, 443, 490, 527, 602, 628, 713, 745, 784, 811, 822, 862, 868, 918, 945, 964, 989, 1007, 1017, 1021, 1035, 1050, 1060, 1081, 1089, 1134, 1142, 1169, 1174, 1200, 1223, 1235, 1249, 1256, 1323, 1336, 1356, 1363, 1406, 1428, 1449, 1485, 1490, 1508, 1519, 1533, 1631, 1653, 3007, 3036, 3086, 3091, 3134, 3153, 3167, 3168, 3170, 3188, 3196, 3209, 3228, 3799
Zero-point energy: 6.129 eV
Entropy at 298.15 K (vibrations below 60 cm^-1 counted as 60): 432.2 J/(mol K)
Rotational constants (GHz): 1.671, 0.642, 0.539

OC[C@H]1C[C@@H]1Cc1ccccc1, C11H14O:

Frequencies (harmonic, cm-1): 17, 45, 72, 117, 160, 235, 287, 316, 347, 351, 410, 417, 474, 522, 595, 629, 712, 757, 792, 822, 825, 859, 881, 925, 945, 983, 987, 1002, 1006, 1019, 1041, 1050, 1069, 1088, 1103, 1121, 1137, 1173, 1186, 1199, 1220, 1227, 1232, 1264, 1318, 1335, 1337, 1362, 1374, 1422, 1457, 1487, 1492, 1511, 1521, 1533, 1632, 1653, 2996, 3034, 3080, 3091, 3133, 3140, 3154, 3169, 3174, 3187, 3196, 3208, 3228, 3806
Zero-point energy: 6.115 eV
Entropy at 298.15 K (vibrations below 60 cm^-1 counted as 60): 439.0 J/(mol K)
Rotational constants (GHz): 1.583, 0.597, 0.500

OC[C@H]1C[C@H]1F, C4H7FO:

Frequencies (harmonic, cm-1): 134, 196, 255, 400, 445, 485, 647, 752, 804, 844, 968, 996, 1053, 1068, 1093, 1132, 1142, 1172, 1229, 1250, 1377, 1380, 1421, 1439, 1500, 1518, 3020, 3098, 3153, 3162, 3203, 3251, 3834
Zero-point energy: 2.940 eV
Entropy at 298.15 K (vibrations below 60 cm^-1 counted as 60): 321.2 J/(mol K)
Rotational constants (GHz): 5.161, 3.314, 2.604

OC[C@H]1C[C@H]1c1ccc(F)cc1, C10H11FO:

Frequencies (harmonic, cm-1): 30, 60, 111, 162, 193, 250, 325, 353, 367, 407, 425, 459, 488, 515, 589, 644, 695, 743, 813, 833, 837, 848, 866, 911, 960, 966, 979, 1014, 1034, 1071, 1077, 1082, 1118, 1136, 1162, 1177, 1188, 1235, 1262, 1267, 1319, 1325, 1361, 1402, 1412, 1441, 1446, 1502, 1510, 1556, 1639, 1660, 3022, 3100, 3147, 3157, 3175, 3175, 3197, 3216, 3217, 3236, 3818
Zero-point energy: 5.126 eV
Entropy at 298.15 K (vibrations below 60 cm^-1 counted as 60): 425.7 J/(mol K)
Rotational constants (GHz): 1.827, 0.562, 0.508

OC[C@H]1C[C@@H]1c1ccc(F)cc1, C10H11FO:

Frequencies (harmonic, cm-1): 41, 66, 108, 136, 177, 251, 310, 323, 353, 420, 422, 435, 466, 535, 539, 644, 720, 735, 798, 827, 842, 848, 891, 942, 958, 971, 974, 994, 1034, 1062, 1076, 1107, 1116, 1122, 1176, 1182, 1208, 1231, 1251, 1269, 1312, 1328, 1340, 1375, 1413, 1444, 1461, 1507, 1518, 1558, 1642, 1662, 2998, 3096, 3139, 3145, 3163, 3180, 3181, 3215, 3216, 3232, 3828
Zero-point energy: 5.115 eV
Entropy at 298.15 K (vibrations below 60 cm^-1 counted as 60): 430.1 J/(mol K)
Rotational constants (GHz): 2.383, 0.413, 0.400